Computed conformers (gas phase, atoms numbered as in the SMILES, hydrogens last, from a machine-learned potential, ±0.1 kcal/mol)

C[C@H]1CS[C@H](F)C[C@@H]1CS[C@@]12C[C@@H](C(=O)O)S[C@@H]1CCCN2:

conformer: shape, ΔE (kcal/mol)
1: C7-C8-C9-S10 69°; C8-C9-S10-C11 -115°; C9-S10-C11-C12 97°; C12-C13-C14-O15 11°; C13-C14-O16-H38 -178°; C1 on C2 axial; F6 on C5 axial; C9 on C8 axial; S10 on C11 axial; C12 on C11 equatorial; S17 on C18 axial, 0.00
2: C7-C8-C9-S10 180°; C8-C9-S10-C11 -68°; C9-S10-C11-C12 87°; C12-C13-C14-O15 9°; C13-C14-O16-H38 -177°; C1 on C2 axial; F6 on C5 axial; C9 on C8 axial; S10 on C11 axial; C12 on C11 equatorial; S17 on C18 axial, 0.57
3: C7-C8-C9-S10 168°; C8-C9-S10-C11 143°; C9-S10-C11-C12 62°; C12-C13-C14-O15 18°; C13-C14-O16-H38 -177°; C1 on C2 axial; F6 on C5 axial; C9 on C8 axial; S10 on C11 axial; C12 on C11 equatorial; S17 on C18 axial, 0.62
4: C7-C8-C9-S10 67°; C8-C9-S10-C11 -162°; C9-S10-C11-C12 77°; C12-C13-C14-O15 -147°; C13-C14-O16-H38 177°; C1 on C2 axial; F6 on C5 axial; C9 on C8 axial; S10 on C11 axial; C12 on C11 equatorial; S17 on C18 axial, 1.73
5: C7-C8-C9-S10 167°; C8-C9-S10-C11 -102°; C9-S10-C11-C12 -65°; C12-C13-C14-O15 -144°; C13-C14-O16-H38 177°; C1 on C2 axial; F6 on C5 axial; C9 on C8 axial; S10 on C11 axial; C12 on C11 equatorial; S17 on C18 axial, 2.16

C[C@H]1CS[C@H]2[C@@H]1CCC[C@H]2C=O:

1: C9-C10-C11-O12 -9°; S4 on C5 axial; C2 on C6 equatorial; C11 on C10 equatorial, 0.00
2: C9-C10-C11-O12 -11°; S4 on C5 equatorial; C2 on C6 axial; C11 on C10 axial, 1.24
3: C9-C10-C11-O12 -1°, 3.40
4: C9-C10-C11-O12 -17°, 4.14
5: C9-C10-C11-O12 -127°, 4.84

C[C@H]1CS[C@H]2[C@@H]1CCC[C@@H]2C=O:

1: C9-C10-C11-O12 -124°; S4 on C5 axial; C2 on C6 equatorial; C11 on C10 axial, 0.00
2: C9-C10-C11-O12 7°; S4 on C5 axial; C2 on C6 equatorial; C11 on C10 axial, 0.79
3: C9-C10-C11-O12 84°; S4 on C5 equatorial; C2 on C6 axial; C11 on C10 equatorial, 1.20
4: C9-C10-C11-O12 -4°, 3.70

C[C@H]1CS[C@@H]2[C@H]1CCC[C@H]2C=O:

1: C9-C10-C11-O12 123°; S4 on C5 axial; C2 on C6 equatorial; C11 on C10 axial, 0.00
2: C9-C10-C11-O12 -7°; S4 on C5 axial; C2 on C6 equatorial; C11 on C10 axial, 0.78
3: C9-C10-C11-O12 1°; S4 on C5 equatorial; C2 on C6 axial; C11 on C10 equatorial, 3.95
4: C9-C10-C11-O12 -89°; S4 on C5 equatorial; C2 on C6 axial; C11 on C10 equatorial, 4.68

C[C@H]1CS[C@H]2[C@H]1CCCC[C@@H]2N(C)C:

1: C10-C11-N12-C13 77°, 0.00
2: C10-C11-N12-C13 170°, 0.87
3: C10-C11-N12-C13 150°, 1.75
4: C10-C11-N12-C13 -54°, 2.14

C[C@H]1CS[C@@H]2[C@H]1CCCC[C@H]2N(C)C:

1: C10-C11-N12-C13 68°, 0.00
2: C10-C11-N12-C13 -77°, 0.94
3: C10-C11-N12-C13 176°, 1.32
4: C10-C11-N12-C13 52°, 2.46